Conformers of C(=N/c1cocc1/N=C\[C@H]1CCCCN1)/c1nn[nH]n1 (calculated, gas phase, atoms numbered as in the SMILES, hydrogens last, ±0.1 kcal/mol):

conformer: shape, energy above the lowest (kcal/mol)
1: C1-N2-C3-C4 -145°; C6-C7-N8-C9 -130°; N8-C9-C10-C11 104°; N2-C1-C16-N17 -139°; C9 on C10 equatorial, 0.00
2: C1-N2-C3-C4 -130°; C6-C7-N8-C9 -109°; N8-C9-C10-C11 132°; N2-C1-C16-N17 27°; C9 on C10 equatorial, 1.07